# Calculated geometry (gas phase, Å, at the energy minimum)

## C(=C\c1ccnc2onnc12)/c1ccncn1, C11H7N5O

Rotational constants (GHz): 1.336, 0.218, 0.187

24
C11H7N5O
C 0.5292 -0.3956 0.4267
C -0.1293 0.6575 -0.0834
C -1.2373 0.5756 -1.0218
C -1.8543 1.7303 -1.5001
C -2.9259 1.6701 -2.4035
N -3.4596 0.5484 -2.8904
C -2.8589 -0.5351 -2.4249
O -3.2078 -1.7815 -2.7611
N -2.3067 -2.6377 -2.0364
N -1.5187 -1.9457 -1.3511
C -1.7970 -0.6031 -1.5368
C 1.6393 -0.2437 1.3696
C 2.2898 -1.3617 1.8842
C 3.3325 -1.1396 2.7710
N 3.7161 0.0851 3.1317
C 3.0251 1.0866 2.5798
N 2.0143 0.9959 1.7247
H 0.2551 -1.4055 0.1521
H 0.1777 1.6514 0.2180
H -1.5040 2.6976 -1.1693
H -3.3765 2.5903 -2.7502
H 1.9927 -2.3610 1.6015
H 3.8794 -1.9654 3.2066
H 3.3250 2.0868 2.8632

## C(=C/c1ccncn1)/c1ccccc1, C12H10N2

Rotational constants (GHz): 1.537, 0.432, 0.375

24
C12H10N2
C -0.7589 1.5284 -1.0109
C -1.6126 1.4408 0.0204
C -1.6022 0.4573 1.1142
C -1.2051 -0.8708 0.9556
C -1.2812 -1.6915 2.0665
N -1.7133 -1.2602 3.2559
C -2.0866 0.0175 3.2933
N -2.0676 0.8969 2.2930
C 0.4631 0.7344 -1.2335
C 1.3968 0.5363 -0.2129
C 2.5472 -0.2065 -0.4430
C 2.7835 -0.7602 -1.6977
C 1.8699 -0.5532 -2.7254
C 0.7233 0.1985 -2.4969
H -0.9707 2.2815 -1.7614
H -2.4142 2.1645 0.0915
H -0.8568 -1.2450 0.0054
H -0.9899 -2.7324 2.0079
H -2.4524 0.3843 4.2432
H 1.2188 0.9736 0.7601
H 3.2626 -0.3474 0.3547
H 3.6791 -1.3383 -1.8758
H 2.0517 -0.9716 -3.7051
H 0.0159 0.3630 -3.2991

## C(=C\c1ccncn1)/c1ccccc1, C12H10N2

Rotational constants (GHz): 2.843, 0.269, 0.246

24
C12H10N2
C 0.3737 0.3080 -0.1148
C -0.2115 -0.5731 0.7109
C 0.4245 -1.0638 1.9320
C -0.2249 -1.9893 2.7484
C 0.4363 -2.4136 3.8885
N 1.6517 -1.9729 4.2188
C 2.1847 -1.0906 3.3694
N 1.6478 -0.6113 2.2539
C -0.1919 0.8375 -1.3543
C -1.5178 0.6133 -1.7464
C -1.9982 1.1278 -2.9405
C -1.1669 1.8805 -3.7677
C 0.1477 2.1182 -3.3873
C 0.6277 1.6025 -2.1894
H 1.3657 0.6535 0.1515
H -1.1933 -0.9754 0.4954
H -1.2082 -2.3609 2.4986
H -0.0174 -3.1299 4.5614
H 3.1714 -0.7239 3.6200
H -2.1807 0.0427 -1.1111
H -3.0242 0.9460 -3.2276
H -1.5459 2.2811 -4.6969
H 0.7979 2.7058 -4.0195
H 1.6519 1.7877 -1.8933

## C(=C\c1ccnnc1OCc1ncc[nH]1)/c1cccnc1, C15H13N5O

Rotational constants (GHz): 0.581, 0.136, 0.115

34
C15H13N5O
C 2.2282 -0.6891 -0.9994
C 1.0677 -0.3321 -0.4258
C 0.5251 -0.9698 0.7699
C 0.8708 -2.2207 1.2283
C 0.2696 -2.7008 2.3966
N -0.6355 -2.0273 3.0828
N -0.9984 -0.8108 2.6448
C -0.4503 -0.3048 1.5574
O -0.8164 0.9151 1.1427
C -1.7372 1.6600 1.9694
C -3.1543 1.2471 1.8063
N -4.0538 1.9230 1.1211
C -5.2211 1.2126 1.2617
C -5.0156 0.1033 2.0380
N -3.6922 0.1424 2.3841
C 2.8074 -0.0951 -2.2012
C 2.1722 0.8752 -2.9817
C 2.8207 1.3636 -4.1015
C 4.0846 0.8704 -4.4172
N 4.7125 -0.0562 -3.6921
C 4.0746 -0.5153 -2.6157
H 2.8236 -1.4730 -0.5428
H 0.4853 0.4868 -0.8245
H 1.5786 -2.8372 0.6924
H 0.5136 -3.6765 2.7916
H -1.6474 2.6807 1.6150
H -1.4143 1.5841 3.0055
H -6.1366 1.5394 0.8025
H -5.6714 -0.6829 2.3628
H -3.1496 -0.5266 2.9074
H 1.1874 1.2381 -2.7221
H 2.3599 2.1126 -4.7285
H 4.6127 1.2321 -5.2896
H 4.5996 -1.2682 -2.0383

## C(=C\c1ccsc1)/c1cccnc1, C11H9NS

Rotational constants (GHz): 3.139, 0.250, 0.231

22
C11H9NS
C 0.3756 -0.1819 -0.1760
C -0.6918 -0.4997 0.5747
C -0.9594 -1.8153 1.1357
C -0.1431 -2.9814 0.9846
C -0.6541 -4.0691 1.6251
S -2.1277 -3.7079 2.4206
C -2.0703 -2.0835 1.8985
C 0.6606 1.1321 -0.7482
C -0.1562 2.2555 -0.5914
C 0.2208 3.4507 -1.1781
C 1.4041 3.4990 -1.9101
N 2.2023 2.4438 -2.0784
C 1.8243 1.3010 -1.5058
H 1.1118 -0.9473 -0.3944
H -1.4321 0.2595 0.8001
H 0.7800 -3.0093 0.4267
H -0.2432 -5.0633 1.6702
H -2.8533 -1.3953 2.1710
H -1.0713 2.1995 -0.0187
H -0.3876 4.3372 -1.0738
H 1.7238 4.4203 -2.3789
H 2.4869 0.4555 -1.6536

## C(=C/c1cnc2c(n1)CCC2)/c1ccccc1, C15H14N2

Rotational constants (GHz): 1.140, 0.255, 0.228

31
C15H14N2
C -2.1854 0.0518 1.8603
C -1.0590 0.7744 1.9572
C 0.0137 0.9057 0.9597
C -0.2371 0.9375 -0.4173
N 0.7271 1.0747 -1.3329
C 1.9544 1.1740 -0.8374
C 2.2123 1.1795 0.5347
N 1.2593 1.0619 1.4476
C 3.6778 1.3691 0.7974
C 4.3093 1.0341 -0.5699
C 3.2223 1.3442 -1.6204
C -2.5634 -0.8766 0.7790
C -3.8596 -0.8485 0.2594
C -4.2345 -1.7157 -0.7604
C -3.3223 -2.6376 -1.2616
C -2.0368 -2.6932 -0.7309
C -1.6608 -1.8213 0.2820
H -2.8982 0.1391 2.6727
H -0.8881 1.3400 2.8648
H -1.2504 0.8557 -0.7852
H 3.8653 2.4086 1.0776
H 4.0387 0.7410 1.6089
H 4.5415 -0.0305 -0.6024
H 5.2323 1.5800 -0.7493
H 3.2618 0.6917 -2.4900
H 3.2962 2.3738 -1.9789
H -4.5722 -0.1340 0.6507
H -5.2378 -1.6734 -1.1600
H -3.6132 -3.3139 -2.0527
H -1.3282 -3.4192 -1.1039
H -0.6649 -1.8730 0.7009